**Calculated proton affinities of COCC1CC1C(=O)O (isolated molecules, 298.15 K, ±2 kJ/mol)**

ion formed	atom	proton affinity (kJ/mol)
COCC1CC1C(O)=[OH+]	O	893.3
C[OH+]CC1CC1C(=O)O	O	881.5